Geometry and vibrations, calculated (gas phase, Å, at the energy minimum)

N[C@@]1(/N=N/c2ccncn2)C[C@H](O)CS1, C8H11N5OS

Harmonic vibrations (cm^-1): 24, 49, 52, 91, 114, 147, 222, 235, 241, 248, 312, 338, 349, 382, 396, 432, 458, 468, 529, 561, 583, 653, 683, 753, 773, 797, 858, 870, 886, 905, 936, 954, 977, 983, 1006, 1021, 1055, 1087, 1088, 1094, 1119, 1184, 1197, 1222, 1236, 1253, 1275, 1305, 1310, 1327, 1344, 1383, 1418, 1431, 1480, 1497, 1499, 1571, 1613, 1616, 1661, 3054, 3065, 3069, 3124, 3131, 3184, 3197, 3232, 3485, 3577, 3853
Zero-point energy: 126.5 kcal/mol
Entropy at 298.15 K (vibrations below 60 cm^-1 counted as 60): 494.3 J/(mol K)
Rotational constants (GHz): 1.473, 0.236, 0.231

26
C8H11N5OS
H 2.3790 0.4513 0.9120
H -1.8723 -3.2042 -3.5152
C 0.6048 -1.7886 -1.7568
H 2.1769 1.5372 -0.2767
N 0.9982 -0.6771 -0.9455
N 1.5835 -2.6403 -2.0331
H -1.3468 3.8721 1.3680
N 0.0564 -3.9115 -3.3566
N 1.8424 1.2686 0.6397
H 0.5859 0.2928 2.6374
C -0.4794 2.1747 2.4478
H -1.2213 2.9469 4.0738
C -0.1318 0.7764 1.9759
C -0.6835 -1.9245 -2.2592
C 1.2465 -3.6700 -2.8114
C -0.9014 -3.0230 -3.0733
C 0.4513 0.9258 0.5808
H 2.0311 -4.3818 -3.0281
C -1.3159 2.7851 1.3271
H -1.4541 -1.2079 -2.0240
H 0.4399 2.7504 2.5740
N 0.0777 -0.2773 -0.2148
O -1.1926 2.0798 3.6667
H -1.0424 0.1784 1.9357
S -0.5034 2.2790 -0.2148
H -2.3284 2.3879 1.3705

N[C@@]1(N[C@@H]2CC[C@@H]3OC[C@@H]32)C[C@@H](S)CN[C@]1(Cl)C(=O)O, C12H20ClN3O3S

Harmonic vibrations (cm^-1): 10, 42, 52, 74, 94, 109, 140, 158, 175, 190, 203, 214, 235, 254, 260, 275, 296, 309, 332, 356, 370, 380, 391, 431, 473, 493, 518, 534, 561, 575, 596, 620, 646, 680, 707, 726, 741, 808, 832, 836, 847, 856, 862, 904, 908, 923, 928, 942, 962, 972, 989, 1002, 1018, 1034, 1056, 1059, 1088, 1100, 1120, 1140, 1146, 1159, 1174, 1182, 1209, 1216, 1218, 1234, 1242, 1254, 1275, 1288, 1297, 1309, 1312, 1334, 1342, 1345, 1352, 1360, 1376, 1385, 1392, 1396, 1402, 1476, 1484, 1499, 1503, 1505, 1510, 1527, 1672, 1823, 2699, 3017, 3020, 3035, 3038, 3042, 3072, 3082, 3082, 3085, 3106, 3111, 3118, 3122, 3127, 3502, 3555, 3577, 3590, 3769
Zero-point energy: 207.8 kcal/mol
Entropy at 298.15 K (vibrations below 60 cm^-1 counted as 60): 591.5 J/(mol K)
Rotational constants (GHz): 0.385, 0.236, 0.172

40
C12H20ClN3O3S
O 0.5070 1.8719 3.5548
H 2.5251 -0.6821 1.2638
C -1.9449 -1.2565 0.7354
H 1.8566 -2.1644 1.3513
H -2.1383 -0.4308 0.0522
H -3.1464 -0.3369 2.2743
N -1.1642 0.2299 2.4736
H -1.5949 -0.8886 -2.7581
C -0.5130 -1.7454 0.5656
H 1.1944 2.6342 -3.7844
H -0.4082 0.9632 0.2290
N 0.5139 0.5501 0.2180
H -4.1912 -1.9272 0.3428
C -1.0042 -0.0049 -2.5130
H -0.3709 -2.6361 1.1845
H 0.1082 2.4318 -1.5903
O 2.3310 0.8660 2.7434
C 0.5284 -0.6924 0.9842
H 0.7877 -1.3040 -2.2092
C 1.4706 1.7991 -3.1429
H -1.5406 0.5919 -1.7701
C 0.1748 -0.1992 2.4264
H 2.5440 1.6242 -3.2485
C 1.1410 0.8897 2.8920
C 0.7201 0.5367 -3.5280
H 2.1436 0.2473 -1.0041
H 1.7978 2.6503 -1.1343
H -2.0961 -1.6461 2.8400
N 1.8313 -1.2904 0.8439
Cl 0.5181 -1.5792 3.6405
H 1.1942 2.4838 3.8482
O -0.6992 0.7784 -3.6837
C 0.4793 -0.2631 -2.2274
S -3.0503 -2.6247 0.2897
C 1.1100 2.0015 -1.6721
H -1.3704 0.7437 3.3170
H 1.1247 0.0161 -4.3950
H -0.3176 -2.0284 -0.4667
C 1.1108 0.5791 -1.1060
C -2.1620 -0.7883 2.1631

N[C@@]1(N[C@@H]2CC[C@@H]3OC[C@@H]32)C[C@H](S)CN[C@@]1(Cl)C(=O)O, C12H20ClN3O3S

Harmonic vibrations (cm^-1): 25, 50, 73, 85, 106, 115, 144, 160, 170, 185, 193, 194, 210, 249, 260, 280, 291, 309, 325, 342, 356, 376, 394, 423, 466, 501, 526, 550, 572, 610, 615, 636, 664, 693, 740, 772, 803, 810, 826, 836, 852, 871, 880, 900, 917, 924, 933, 965, 974, 996, 1011, 1034, 1037, 1055, 1059, 1063, 1084, 1093, 1112, 1123, 1152, 1158, 1172, 1179, 1205, 1221, 1232, 1236, 1257, 1267, 1289, 1302, 1306, 1315, 1328, 1343, 1347, 1350, 1359, 1372, 1383, 1384, 1396, 1408, 1477, 1483, 1490, 1500, 1506, 1512, 1530, 1544, 1666, 1836, 2704, 3009, 3028, 3042, 3044, 3049, 3052, 3061, 3079, 3082, 3099, 3107, 3112, 3115, 3118, 3120, 3504, 3511, 3570, 3598
Zero-point energy: 207.8 kcal/mol
Entropy at 298.15 K (vibrations below 60 cm^-1 counted as 60): 588.6 J/(mol K)
Rotational constants (GHz): 0.376, 0.234, 0.170

40
C12H20ClN3O3S
H 4.0278 -1.6613 -1.2426
C 1.1316 -1.1448 -1.6444
H 1.8889 -1.2564 0.3575
H 2.5126 -2.2836 -3.0474
C 0.6376 -0.2000 -2.7447
H 0.4491 0.8368 -2.4558
C 2.3697 -1.3235 -2.5532
Cl -0.8683 2.8531 0.7777
O 1.2548 1.4239 2.7623
C 3.5736 -0.8249 -1.7790
H -5.1589 -0.9880 -0.1409
H -2.9134 -1.2834 1.0725
H -0.1478 -1.9066 1.1422
N 0.8141 0.5141 0.3058
H 4.3227 -0.3964 -2.4422
N -2.2465 1.0106 2.2890
H 3.6176 0.4051 0.0510
S -4.1179 -0.6337 -0.9026
C -0.0405 1.5656 2.9982
C -2.9356 -0.3892 0.4541
C 1.6573 -0.4703 -0.3644
H 0.5165 -2.0218 -1.4619
C -0.4815 0.0869 0.8793
H -1.6017 0.6712 -0.8594
H 2.7627 1.1190 -1.3157
H -2.4609 1.5903 3.0878
C -0.9734 1.2283 1.8186
O -0.4909 1.9257 4.0502
H -4.2300 0.6294 1.8458
O 1.8712 -0.3300 -3.4783
H 1.3588 1.1500 1.8067
H 0.6635 1.3163 -0.2956
H 0.3976 -0.9887 2.3881
N -0.3429 -1.0904 1.7052
H -0.2131 -0.5719 -3.3172
C -3.2988 0.8104 1.3128
C -1.5621 -0.1806 -0.1765
H -1.2880 -1.0614 -0.7567
H -3.4315 1.6898 0.6723
C 2.9761 0.1805 -0.7987

N[C@@]1(N[C@@H]2CC[C@H]3OC[C@@H]23)C[C@@H](S)CN[C@@]1(Cl)C(=O)O, C12H20ClN3O3S

Harmonic vibrations (cm^-1): 23, 44, 62, 83, 92, 116, 139, 154, 164, 182, 186, 200, 217, 244, 282, 304, 322, 329, 341, 370, 380, 404, 414, 419, 441, 508, 530, 547, 588, 610, 642, 649, 674, 703, 739, 770, 790, 811, 823, 852, 865, 874, 896, 903, 920, 928, 939, 971, 980, 990, 1005, 1022, 1032, 1032, 1044, 1082, 1098, 1107, 1118, 1127, 1143, 1161, 1177, 1194, 1202, 1214, 1241, 1247, 1263, 1272, 1275, 1291, 1314, 1319, 1327, 1331, 1342, 1346, 1350, 1357, 1363, 1399, 1410, 1414, 1470, 1488, 1490, 1500, 1506, 1509, 1526, 1536, 1661, 1832, 2703, 3009, 3027, 3034, 3038, 3042, 3063, 3068, 3078, 3083, 3083, 3092, 3102, 3110, 3121, 3133, 3485, 3520, 3557, 3577
Zero-point energy: 208.0 kcal/mol
Entropy at 298.15 K (vibrations below 60 cm^-1 counted as 60): 587.7 J/(mol K)
Rotational constants (GHz): 0.420, 0.201, 0.173

40
C12H20ClN3O3S
N 0.9896 2.3255 2.2911
C -1.8119 -0.9319 -2.9795
H 0.5421 -4.2548 -2.0699
C -0.5284 -2.5512 -2.9427
N 0.4427 -0.5337 1.6665
H -1.8338 0.3466 0.7589
O 3.5537 1.7265 1.9480
O -1.9659 -2.3660 -3.0420
Cl 1.3529 2.9384 -0.3648
S -1.6460 1.0529 3.6280
H 2.3309 0.0923 -0.2681
H 0.3989 -0.4893 -3.0754
C -0.2887 3.0080 2.3261
H 0.1752 -0.2567 2.6027
H -0.3432 3.7816 1.5523
C -1.1163 1.1626 0.8412
H -2.4995 -0.4767 -2.2653
C 0.3033 0.5796 0.7533
C -0.3515 -1.0767 -2.5477
H 1.3983 -0.8702 1.6882
H -1.0549 -1.2086 -0.5213
H 1.7757 2.8273 2.6812
H 0.6954 -2.7514 0.1905
H -0.3988 3.4857 3.2974
H -1.2497 1.8166 -0.0244
H -2.6487 0.2891 3.1794
C 0.6646 -2.4352 -0.8487
C 2.7944 1.2482 1.1502
C -0.0782 -3.4149 -1.7652
H -2.3331 2.5602 1.9168
C 1.3235 1.7016 1.0991
C -0.0953 -1.1213 -1.0391
H -0.1155 -2.8551 -3.9048
H 1.6915 -2.2956 -1.1970
H -0.9679 -3.8103 -1.2747
H 0.4838 0.8330 -1.2458
N 0.6276 0.0758 -0.5888
H -1.9451 -0.4794 -3.9633
C -1.4113 2.0062 2.0868
O 3.1397 0.3214 0.2710

N[C@@]1(N[C@@H]2CC[C@H]3OC[C@@H]23)C[C@@H](S)CN[C@]1(Cl)C(=O)O, C12H20ClN3O3S

Harmonic vibrations (cm^-1): 31, 35, 62, 74, 97, 127, 146, 156, 161, 176, 203, 210, 237, 241, 277, 288, 300, 304, 357, 371, 378, 388, 401, 431, 467, 483, 511, 547, 593, 608, 635, 673, 703, 731, 739, 753, 818, 827, 838, 844, 864, 872, 886, 894, 905, 919, 924, 946, 957, 970, 1000, 1026, 1028, 1044, 1066, 1069, 1086, 1091, 1118, 1135, 1148, 1157, 1170, 1185, 1194, 1204, 1226, 1228, 1252, 1272, 1276, 1302, 1308, 1312, 1314, 1326, 1331, 1349, 1361, 1369, 1377, 1383, 1394, 1407, 1471, 1480, 1490, 1490, 1506, 1511, 1514, 1529, 1638, 1832, 2706, 2986, 3004, 3029, 3047, 3057, 3061, 3063, 3079, 3090, 3097, 3100, 3115, 3122, 3128, 3281, 3497, 3552, 3552, 3582
Zero-point energy: 208.0 kcal/mol
Entropy at 298.15 K (vibrations below 60 cm^-1 counted as 60): 587.3 J/(mol K)
Rotational constants (GHz): 0.382, 0.223, 0.166

40
C12H20ClN3O3S
S 2.9175 0.8441 3.2385
H 1.1989 -1.3375 3.6953
C 0.4284 0.7464 1.9994
C 1.5309 -1.3954 2.6520
C -0.6050 -0.0447 1.1749
H 0.1637 1.8004 -0.5298
O 0.6238 1.2544 -4.1316
C -0.7202 -1.4736 1.7518
H -2.2657 0.9778 -1.3846
C -1.2047 0.0250 -3.0460
C 1.3879 1.7742 -3.0280
H -2.7436 -0.9011 0.6668
H 0.0321 0.9089 3.0029
C -0.0860 0.8926 -1.0934
H 3.0580 1.9551 2.5071
H 0.5953 -0.8490 -0.2244
H -1.3350 2.0856 -2.4016
H 2.2351 -0.0663 1.1344
N 0.5467 -2.0567 1.8118
H -1.8989 1.4580 0.6814
C 0.9999 0.5976 -2.1280
C 1.7591 0.0112 2.1124
N -0.2321 -0.2692 -0.2145
H 2.4536 -1.9701 2.6146
C -1.3475 1.0892 -1.9559
O -1.3953 -3.5779 0.8639
H 0.4807 -3.0607 1.9145
H 0.6535 -0.8333 -3.8666
O -2.7863 -1.8781 0.5236
H -2.1798 0.7992 2.1530
H 2.4494 1.8342 -3.2699
N -1.9252 0.5865 1.1956
C -1.6705 -2.4142 0.9804
C 0.2693 0.0636 -3.3839
H -1.8209 0.2176 -3.9224
H -1.4578 -0.9567 -2.6433
H 1.8303 0.0197 -1.7268
H 0.5719 1.7286 1.5453
Cl -1.5410 -1.3416 3.4412
H 1.0293 2.7561 -2.7103

N[C@@]1(NC[C@@H]2CC[C@@H]3CNC[C@@H]3C2)CCSCNC1, C14H28N4S

Harmonic vibrations (cm^-1): 17, 21, 41, 77, 95, 127, 146, 178, 184, 218, 246, 268, 272, 289, 306, 345, 355, 365, 382, 389, 416, 424, 466, 481, 492, 511, 525, 556, 595, 624, 659, 673, 700, 720, 763, 783, 793, 809, 833, 868, 876, 895, 923, 931, 949, 957, 966, 979, 988, 998, 1004, 1019, 1026, 1042, 1067, 1073, 1076, 1083, 1125, 1137, 1142, 1148, 1155, 1157, 1169, 1184, 1198, 1207, 1224, 1238, 1249, 1259, 1267, 1276, 1285, 1293, 1300, 1314, 1320, 1329, 1338, 1345, 1348, 1352, 1357, 1367, 1372, 1383, 1389, 1400, 1404, 1410, 1413, 1441, 1460, 1466, 1477, 1483, 1487, 1491, 1496, 1512, 1515, 1516, 1518, 1526, 1650, 2936, 2948, 2972, 3008, 3017, 3026, 3032, 3032, 3035, 3038, 3041, 3049, 3052, 3064, 3064, 3072, 3082, 3084, 3086, 3089, 3093, 3104, 3121, 3467, 3496, 3538, 3546, 3550
Zero-point energy: 269.3 kcal/mol
Entropy at 298.15 K (vibrations below 60 cm^-1 counted as 60): 568.1 J/(mol K)
Rotational constants (GHz): 1.043, 0.124, 0.119

47
C14H28N4S
H -1.1125 -1.7683 -3.3942
H -3.3408 -0.8669 -2.7915
H 2.0890 -2.3343 3.6028
H -0.5831 -1.2396 1.3873
C 2.1125 -1.5846 1.5662
H 1.1864 -2.1439 1.4149
H -1.6246 0.5095 -4.8221
C -1.6050 1.1021 -0.9555
H -1.6824 -2.2506 -1.1104
C -1.2031 -0.9082 -2.7275
H 0.7577 1.1593 0.4126
C -1.5155 -0.2618 -0.2723
H -2.5225 -0.4972 0.0880
H 3.0229 1.5728 3.4090
H -1.0615 0.4184 1.7162
H -3.1797 3.1127 -2.6486
S 4.1959 -1.2703 3.4780
N -3.2962 1.6838 -4.2001
H -3.1992 2.2839 -5.0079
C 3.2296 -0.1115 4.5264
H 3.9681 0.3620 5.1701
C 2.7987 -2.1912 2.7856
H -0.0400 -1.6216 -1.0686
H 0.7698 -0.2760 3.5250
N 2.4431 0.8968 3.8872
H 0.7517 1.3317 2.8138
C 1.3816 0.4600 2.9972
H -0.6346 1.3670 -1.3842
H 3.7620 0.4393 1.5913
H -3.2123 -0.2391 -5.0677
C -1.0783 -1.3548 -1.2709
N 2.9093 0.7490 1.1377
N 0.7448 0.1629 0.6024
H -3.6470 1.0270 -1.5804
H -1.5988 2.5348 -3.2159
C -2.6423 2.2413 -3.0205
H -0.3747 -0.2392 -2.9756
C -2.6335 0.3955 -4.3984
H -1.8519 1.8745 -0.2214
H 3.1839 -3.1767 2.5276
C -2.5146 -0.1786 -2.9787
H 3.0277 0.5679 0.1464
C -0.6132 -0.2364 0.9576
H 2.7200 -1.7535 0.6756
H 2.5814 -0.7340 5.1447
C -2.6625 1.0629 -2.0505
C 1.7936 -0.0769 1.5992